**Conformers, calculated (gas phase, atoms numbered as in the SMILES, hydrogens last, from a machine-learned potential, ±0.4 kJ/mol)**

**N#C[C@@H]1C[C@H](C(=O)N[C@@H]2SCC[C@@H]2OC(F)(F)F)c2ccnnc21**

conformer: shape, relative energy (kJ/mol)
1: C4-C5-C6-O7 67°; C5-C6-N8-C9 -176°; C6-N8-C9-S10 -156°; C12-C13-O14-C15 123°; C13-O14-C15-F16 -180°, 0.00
2: C4-C5-C6-O7 75°; C5-C6-N8-C9 -179°; C6-N8-C9-S10 -151°; C12-C13-O14-C15 123°; C13-O14-C15-F16 180°, 0.03
3: C4-C5-C6-O7 79°; C5-C6-N8-C9 172°; C6-N8-C9-S10 -66°; C12-C13-O14-C15 101°; C13-O14-C15-F16 63°, 0.50
4: C4-C5-C6-O7 -26°; C5-C6-N8-C9 -176°; C6-N8-C9-S10 -157°; C12-C13-O14-C15 122°; C13-O14-C15-F16 -58°, 3.65
5: C4-C5-C6-O7 -23°; C5-C6-N8-C9 167°; C6-N8-C9-S10 -95°; C12-C13-O14-C15 105°; C13-O14-C15-F16 64°, 3.70

**CCO[C@@]1(NC(=O)[C@@H]2N[C@@H]2CN)C[C@H](N)S[C@H]2CCC[C@@H]21**

1: C1-C2-O3-C4 -175°; C2-O3-C4-N5 -58°; O3-C4-N5-C6 86°; C4-N5-C6-O7 11°; N5-C6-C8-N9 1°; O3 on C4 equatorial; N5 on C4 axial; N15 on C14 axial; C18 on C17 equatorial; C20 on C21 equatorial; hydrogen bond N5-H···N9 2.16 Å; hydrogen bond N15-H···O7 2.24 Å, 0.00
2: C1-C2-O3-C4 69°; C2-O3-C4-N5 -81°; O3-C4-N5-C6 -179°; C4-N5-C6-O7 -3°; N5-C6-C8-N9 25°; hydrogen bond N5-H···N12 1.93 Å, 20.37
3: C1-C2-O3-C4 -167°; C2-O3-C4-N5 63°; O3-C4-N5-C6 57°; C4-N5-C6-O7 176°; N5-C6-C8-N9 -167°; hydrogen bond N9-H···O7 2.24 Å, 21.57
4: C1-C2-O3-C4 -128°; C2-O3-C4-N5 -50°; O3-C4-N5-C6 -39°; C4-N5-C6-O7 -9°; N5-C6-C8-N9 -172°; hydrogen bond N9-H···O7 2.26 Å, 22.29

**CCO[C@@]1(NC(=O)[C@@H]2N[C@@H]2CN)C[C@H](N)S[C@H]2CCC[C@H]21**

1: C1-C2-O3-C4 74°; C2-O3-C4-N5 -69°; O3-C4-N5-C6 -55°; C4-N5-C6-O7 13°; N5-C6-C8-N9 -161°; O3 on C4 equatorial; N5 on C4 axial; N15 on C14 axial; C18 on C17 equatorial; C20 on C21 axial; hydrogen bond N5-H···N15 2.01 Å, 0.00
2: C1-C2-O3-C4 180°; C2-O3-C4-N5 -54°; O3-C4-N5-C6 -60°; C4-N5-C6-O7 12°; N5-C6-C8-N9 -167°, 10.28
3: C1-C2-O3-C4 167°; C2-O3-C4-N5 -67°; O3-C4-N5-C6 177°; C4-N5-C6-O7 136°; N5-C6-C8-N9 -174°; O3 on C4 axial; N5 on C4 equatorial; N15 on C14 equatorial; C18 on C17 axial; C20 on C21 equatorial; hydrogen bond N9-H···O7 2.20 Å, 12.31
4: C1-C2-O3-C4 163°; C2-O3-C4-N5 -63°; O3-C4-N5-C6 -75°; C4-N5-C6-O7 -9°; N5-C6-C8-N9 -15°; hydrogen bond N5-H···N9 2.17 Å, 14.45
5: C1-C2-O3-C4 170°; C2-O3-C4-N5 -77°; O3-C4-N5-C6 -179°; C4-N5-C6-O7 -8°; N5-C6-C8-N9 -168°; hydrogen bond N9-H···O7 2.26 Å, 16.00